# Conformers (calculated, isolated molecules, atoms numbered as in the SMILES, hydrogens last, machine-learned potential, ±0.4 kJ/mol)

## O[C@H]1CCC[C@]23S[C@@H]2CCO[C@@H]3CS1

conformer: shape | ΔE (kJ/mol)
- 1: H15-O1-C2-C3 -171°; C5 on C6 axial; S7 on C6 equatorial; S7 on C8 equatorial; C13 on C12 equatorial | 0.0
- 2: H15-O1-C2-C3 43°; C5 on C6 axial; S7 on C6 equatorial; S7 on C8 equatorial; C13 on C12 equatorial | 13.3
- 3: H15-O1-C2-C3 -171° | 21.8
- 4: H15-O1-C2-C3 178°; C5 on C6 axial; S7 on C6 equatorial; S7 on C8 equatorial; C13 on C12 equatorial | 23.2
- 5: H15-O1-C2-C3 179° | 26.0

## O[C@H]1CCC[C@@]23S[C@H]2CCO[C@@H]3CS1

- 1: H15-O1-C2-C3 -178° | 0.0
- 2: H15-O1-C2-C3 179° | 3.1
- 3: H15-O1-C2-C3 177° | 7.3
- 4: H15-O1-C2-C3 175° | 10.6
- 5: H15-O1-C2-C3 43° | 17.4

## C=CC/C(COC)=N/O

- 1: C1-C2-C3-C4 -115°; C2-C3-C4-C5 -67°; C3-C4-C5-O6 -10°; C4-C5-O6-C7 179°; C4-N8-O9-H20 -179° | 0.0
- 2: C1-C2-C3-C4 -112°; C2-C3-C4-C5 72°; C3-C4-C5-O6 23°; C4-C5-O6-C7 -175°; C4-N8-O9-H20 177° | 0.3
- 3: C1-C2-C3-C4 -20°; C2-C3-C4-C5 -73°; C3-C4-C5-O6 -13°; C4-C5-O6-C7 177°; C4-N8-O9-H20 -178° | 1.5
- 4: C1-C2-C3-C4 113°; C2-C3-C4-C5 -72°; C3-C4-C5-O6 -66°; C4-C5-O6-C7 -72°; C4-N8-O9-H20 -180° | 1.8
- 5: C1-C2-C3-C4 -113°; C2-C3-C4-C5 -56°; C3-C4-C5-O6 -33°; C4-C5-O6-C7 -77°; C4-N8-O9-H20 -179° | 2.2

## C=CC/C(COC)=N\O

- 1: C1-C2-C3-C4 113°; C2-C3-C4-C5 -94°; C3-C4-C5-O6 -58°; C4-C5-O6-C7 -71°; C4-N8-O9-H20 179° | 0.0
- 2: C1-C2-C3-C4 116°; C2-C3-C4-C5 -106°; C3-C4-C5-O6 53°; C4-C5-O6-C7 72°; C4-N8-O9-H20 178° | 0.8
- 3: C1-C2-C3-C4 -11°; C2-C3-C4-C5 -90°; C3-C4-C5-O6 -60°; C4-C5-O6-C7 -72°; C4-N8-O9-H20 179° | 2.3
- 4: C1-C2-C3-C4 115°; C2-C3-C4-C5 -91°; C3-C4-C5-O6 -59°; C4-C5-O6-C7 177°; C4-N8-O9-H20 177° | 2.4
- 5: C1-C2-C3-C4 110°; C2-C3-C4-C5 90°; C3-C4-C5-O6 -58°; C4-C5-O6-C7 -73°; C4-N8-O9-H20 -179° | 3.4

## NCC(=O)[C@H](O)c1ccc(Cl)cc1

- 1: H14-N1-C2-C3 -53°; N1-C2-C3-O4 0°; C2-C3-C5-O6 -177°; C3-C5-O6-H19 2°; C3-C5-C7-C8 79°; hydrogen bond O6-H···O4 1.97 Å | 0.0
- 2: H14-N1-C2-C3 36°; N1-C2-C3-O4 -22°; C2-C3-C5-O6 174°; C3-C5-O6-H19 8°; C3-C5-C7-C8 -98°; hydrogen bond O6-H···O4 1.98 Å | 1.9
- 3: H14-N1-C2-C3 -157°; N1-C2-C3-O4 19°; C2-C3-C5-O6 -169°; C3-C5-O6-H19 -5°; C3-C5-C7-C8 -107°; hydrogen bond O6-H···O4 1.98 Å | 4.4
- 4: H14-N1-C2-C3 157°; N1-C2-C3-O4 -169°; C2-C3-C5-O6 -175°; C3-C5-O6-H19 -3°; C3-C5-C7-C8 -120°; hydrogen bond O6-H···O4 1.96 Å | 5.2

## O=C(CCC(=O)[N+](=O)[O-])B(O)O

- 1: O1-C2-C3-C4 98°; C2-C3-C4-C5 61°; C3-C4-C5-O6 -107°; C4-C5-N7-O8 -176°; O1-C2-B10-O11 180° | 0.0
- 2: O1-C2-C3-C4 101°; C2-C3-C4-C5 75°; C3-C4-C5-O6 88°; C4-C5-N7-O8 -171°; O1-C2-B10-O11 0° | 0.0
- 3: O1-C2-C3-C4 -114°; C2-C3-C4-C5 70°; C3-C4-C5-O6 91°; C4-C5-N7-O8 3°; O1-C2-B10-O11 -176° | 0.3